A relaxed molecule: calculated positions (Å); atoms in the order of the SMILES, hydrogens last

## O=CCC(=O)[C@H]1CO1

atom x y z
O1 -1.355 -1.317 -0.967
C2 -0.788 -1.722 0.017
C3 0.561 -1.242 0.483
C4 1.101 -0.053 -0.279
O5 2.011 -0.154 -1.068
C6 0.527 1.298 0.029
C7 -0.829 1.675 -0.387
O8 -0.539 1.346 0.974
H9 -1.237 -2.514 0.639
H10 1.266 -2.068 0.370
H11 0.480 -1.004 1.547
H12 1.273 2.078 0.118
H13 -1.438 0.956 -0.914
H14 -1.030 2.723 -0.565

Bonds of each atom but hydrogen, with their lengths:
O1: C2 1.206
C2: O1 1.206, C3 1.506, H9 1.103
C3: C2 1.506, C4 1.512, H10 1.092, H11 1.093
C4: C3 1.512, O5 1.209, C6 1.500
O5: C4 1.209
C6: C4 1.500, C7 1.468, O8 1.425, H12 1.083
C7: C6 1.468, O8 1.430, H13 1.080, H14 1.082
O8: C6 1.425, C7 1.430